Tautomers (computed, gas phase, 298.15 K, ±0.02 eV)

tautomer A	tautomer B	ΔH (A to B) (eV)	ΔG (A to B) (eV)	B at equilibrium (%)
NC=Cc1ccc(C(F)(F)F)cc1	N=CCc1ccc(C(F)(F)F)cc1	0.086	0.062	8